Isomers, computed (gas phase, 298.15 K, machine-learned potential, ±0.04 eV)

C14H26N4O

| isomer | relative enthalpy (eV) |
| --- | --- |
| CC(C)(CNO)[C@]1(C#N)CCC[C@@H]2CCCN[C@H]2N1 | 1.894 |
| CN[C@]1(NC=O)NCC[C@H]2[C@@H]1[C@@H]1CCCC[C@]12CN | 0.800 |
| O=C(C[C@H]1CCCCN1)[C@@]12CCNC[C@H]1CNCN2 | 0.605 |
| CC(=O)N[C@H]1CC[C@H]2NCCC[C@@H]2N[C@H]2NCC[C@H]21 | 0.000 |

C14H24N2O2S

| isomer | relative enthalpy (eV) |
| --- | --- |
| S[C@H]1CCC[C@H](/C=N/[C@H]2CCO[C@H]3CCC[C@@H]3O2)N1 | 1.812 |
| CN([C@H]1CCCCCS1)[C@H]1N[C@H]2C[C@H]2C[C@H]1C(=O)O | 1.520 |
| C=C[C@H]1N[C@H](C)[C@H]2CCC[C@@]2(NC(C)=O)[C@@H](CO)S1 | 1.105 |
| O=C(NC1CCCCC1)[C@]12OCC[C@@H]1CCNCS2 | 0.512 |
| CC(C)[C@H]1O[C@H](/C=N/[C@H]2CCCSC2)C[C@H]1C(N)=O | 0.459 |
| O=C(N[C@H]1CCS[C@H]2CCCC[C@H]12)N1CCCOC1 | 0.000 |